# Vibrations (calculated, isolated molecules, harmonic)

## C=C(/C=C/c1ccccc1)[Si](C)(C)C, C13H18Si

Harmonic vibrations (cm^-1): 11, 42, 66, 78, 121, 135, 137, 150, 158, 178, 199, 216, 226, 244, 275, 315, 401, 407, 443, 452, 532, 595, 625, 628, 680, 681, 691, 700, 703, 706, 769, 772, 780, 850, 858, 863, 865, 875, 878, 928, 939, 986, 990, 1004, 1006, 1017, 1050, 1101, 1172, 1201, 1229, 1277, 1287, 1291, 1297, 1303, 1332, 1344, 1364, 1438, 1457, 1461, 1462, 1469, 1471, 1480, 1484, 1532, 1611, 1624, 1649, 1673, 3028, 3029, 3029, 3107, 3108, 3110, 3116, 3116, 3120, 3120, 3125, 3162, 3170, 3181, 3191, 3199, 3209, 3218
Zero-point energy: 7.289 eV
Entropy at 298.15 K (vibrations below 60 cm^-1 counted as 60): 539.2 J/(mol K)
Rotational constants (GHz): 1.396, 0.266, 0.240

## C=C(/C=C\c1ccccc1)[Si](C)(C)C, C13H18Si

Harmonic vibrations (cm^-1): 21, 35, 48, 100, 116, 147, 159, 171, 179, 193, 200, 203, 221, 230, 277, 343, 400, 412, 444, 504, 516, 600, 625, 646, 663, 677, 700, 703, 708, 740, 769, 778, 781, 785, 842, 859, 862, 865, 878, 935, 948, 965, 985, 990, 1005, 1017, 1050, 1102, 1172, 1179, 1201, 1221, 1253, 1284, 1286, 1293, 1329, 1359, 1411, 1453, 1456, 1458, 1462, 1468, 1470, 1478, 1482, 1531, 1620, 1631, 1650, 1679, 3025, 3027, 3027, 3107, 3107, 3109, 3112, 3114, 3116, 3121, 3129, 3154, 3171, 3182, 3192, 3205, 3206, 3218
Zero-point energy: 7.287 eV
Entropy at 298.15 K (vibrations below 60 cm^-1 counted as 60): 531.6 J/(mol K)
Rotational constants (GHz): 1.010, 0.395, 0.376

## NCC(=O)OCC(N)=O, C4H8N2O3

Harmonic vibrations (cm^-1): 30, 47, 69, 112, 151, 221, 252, 269, 293, 367, 522, 541, 552, 573, 671, 704, 865, 917, 923, 971, 1027, 1042, 1105, 1165, 1194, 1223, 1260, 1362, 1397, 1401, 1421, 1471, 1490, 1617, 1682, 1779, 1813, 3060, 3090, 3104, 3143, 3516, 3593, 3613, 3756
Zero-point energy: 3.681 eV
Entropy at 298.15 K (vibrations below 60 cm^-1 counted as 60): 421.1 J/(mol K)
Rotational constants (GHz): 4.900, 0.712, 0.629

## COC(=O)[C@]1(CO)C[C@H](B(O)O)S[C@H](P(C)C)N1, C9H19BNO5PS

Harmonic vibrations (cm^-1): 34, 36, 52, 56, 63, 83, 92, 100, 110, 152, 165, 178, 182, 204, 220, 225, 232, 260, 266, 274, 279, 305, 351, 357, 393, 423, 469, 485, 510, 520, 563, 581, 617, 651, 669, 685, 695, 729, 737, 771, 781, 809, 826, 844, 856, 884, 922, 931, 945, 969, 1014, 1031, 1034, 1051, 1079, 1112, 1122, 1144, 1152, 1185, 1186, 1204, 1220, 1235, 1267, 1295, 1320, 1321, 1335, 1337, 1364, 1382, 1388, 1443, 1448, 1463, 1466, 1474, 1475, 1480, 1482, 1497, 1507, 1509, 1522, 1789, 3014, 3018, 3031, 3035, 3039, 3058, 3068, 3079, 3120, 3123, 3123, 3125, 3128, 3153, 3185, 3529, 3734, 3816, 3849
Zero-point energy: 8.127 eV
Entropy at 298.15 K (vibrations below 60 cm^-1 counted as 60): 635.6 J/(mol K)
Rotational constants (GHz): 0.359, 0.290, 0.195

## COC(=O)[C@]1(CO)C[C@@H](B(O)O)S[C@@H](P(C)C)N1, C9H19BNO5PS

Harmonic vibrations (cm^-1): 31, 38, 44, 49, 51, 88, 93, 106, 129, 152, 158, 165, 172, 183, 195, 206, 219, 230, 259, 269, 280, 298, 319, 337, 363, 372, 422, 447, 485, 527, 560, 565, 624, 656, 676, 691, 712, 723, 731, 759, 799, 819, 832, 839, 860, 890, 925, 947, 959, 969, 1019, 1032, 1038, 1056, 1066, 1104, 1109, 1147, 1157, 1186, 1195, 1203, 1210, 1225, 1249, 1289, 1306, 1310, 1316, 1331, 1354, 1370, 1387, 1443, 1449, 1463, 1464, 1473, 1475, 1478, 1480, 1496, 1505, 1508, 1517, 1797, 3027, 3028, 3031, 3032, 3049, 3067, 3080, 3084, 3103, 3114, 3118, 3133, 3140, 3150, 3182, 3503, 3806, 3849, 3867
Zero-point energy: 8.108 eV
Entropy at 298.15 K (vibrations below 60 cm^-1 counted as 60): 642.2 J/(mol K)
Rotational constants (GHz): 0.362, 0.292, 0.216

## C[C@@H]([C@H](C)c1nnno1)n1nnnc1C=O, C7H9N7O2

Harmonic vibrations (cm^-1): 21, 39, 53, 83, 108, 136, 156, 180, 208, 219, 258, 269, 292, 308, 360, 422, 445, 497, 524, 674, 684, 712, 718, 725, 737, 778, 800, 892, 974, 977, 1009, 1019, 1025, 1046, 1067, 1094, 1113, 1118, 1136, 1171, 1201, 1260, 1283, 1292, 1320, 1369, 1382, 1412, 1418, 1426, 1433, 1443, 1492, 1501, 1504, 1509, 1520, 1544, 1584, 1759, 3025, 3051, 3054, 3078, 3121, 3134, 3139, 3146, 3155
Zero-point energy: 4.997 eV
Entropy at 298.15 K (vibrations below 60 cm^-1 counted as 60): 503.6 J/(mol K)
Rotational constants (GHz): 0.739, 0.466, 0.410